**Computed geometry (isolated molecules, Å, at the energy minimum)**

26
C8H12F3NOS
H 0.2274 -0.1206 -1.7002
H 1.2974 -1.5162 0.7899
C 1.2729 -1.3360 -0.2864
C 0.2266 -0.2621 -0.6168
S 2.2172 1.6722 -0.5736
H 2.6630 -0.9863 -1.7303
H 3.1812 0.0553 0.9365
N 2.6325 -1.0522 -0.7200
H -1.2119 -1.0369 0.8332
C -3.6167 -0.1541 0.0858
O -2.1735 1.0184 -1.4023
F -0.9410 1.1560 1.7657
C 0.5602 1.1398 -0.0653
H -3.5179 0.0715 1.1485
H -1.3262 -1.7272 -0.7630
C 0.3513 1.3401 1.4259
C -1.1529 -0.7875 -0.2270
F 1.0665 0.4898 2.1784
H -4.3991 0.4597 -0.3485
C 3.1513 0.1578 -0.1458
H -0.1150 1.8522 -0.5394
H -3.8729 -1.2104 0.0012
C -2.3047 0.1245 -0.5941
H 4.1594 0.3473 -0.5070
F 0.6651 2.5736 1.8119
H 0.9599 -2.2689 -0.7571

Structure: CC(=O)C[C@@H]1CNCS[C@@H]1C(F)(F)F

26
C8H12F3NOS
F -3.1371 2.1866 -0.0522
H 2.1345 1.6665 -1.3430
H -1.4511 -1.3878 0.0935
C 0.1906 -3.6664 0.2193
F -2.5685 0.5741 -1.3584
C 0.3528 -2.3110 -0.4170
C 0.0004 0.2015 -0.2747
H 0.6817 -3.6683 1.1934
C 1.2739 2.8920 0.0120
H 1.7292 3.7860 -0.4070
F -2.9318 0.2030 0.7343
C -0.3936 -1.1737 0.2557
O 1.0171 -2.1467 -1.4160
S -0.4557 2.9172 -0.5834
N 2.0289 1.7268 -0.3385
H 0.6335 -4.4290 -0.4131
H -0.2442 -1.2415 1.3379
C -2.3979 1.0804 -0.1337
H 1.4598 0.5572 1.2672
C -0.9316 1.3338 0.1833
H -0.8636 -3.8832 0.3903
H -0.8792 1.4514 1.2696
C 1.4409 0.5020 0.1729
H -0.0218 0.1686 -1.3648
H 1.2544 2.9869 1.0983
H 2.0783 -0.3266 -0.1261

Structure: CC(=O)C[C@@H]1CNCS[C@H]1C(F)(F)F